Calculated conformers (isolated molecules, atoms numbered as in the SMILES, hydrogens last, from a machine-learned potential, ±0.004 eV)

C=C/C=C(/C(=O)C(F)(F)F)C1CCC1

| conformer | shape | ΔE (eV) |
| --- | --- | --- |
| 1 | C1-C2-C3-C4 179°; C3-C4-C5-O6 -163°; C4-C5-C7-F8 170°; C3-C4-C11-C12 -135° | 0.000 |
| 2 | C1-C2-C3-C4 180°; C3-C4-C5-O6 31°; C4-C5-C7-F8 20°; C3-C4-C11-C12 -38° | 0.107 |
| 3 | C1-C2-C3-C4 -180°; C3-C4-C5-O6 -20°; C4-C5-C7-F8 -43°; C3-C4-C11-C12 -57° | 0.113 |
| 4 | C1-C2-C3-C4 -41°; C3-C4-C5-O6 -163°; C4-C5-C7-F8 -71°; C3-C4-C11-C12 -140° | 0.143 |

C=C/C=C(\C(=O)C(F)(F)F)C1CCC1

| conformer | shape | ΔE (eV) |
| --- | --- | --- |
| 1 | C1-C2-C3-C4 179°; C3-C4-C5-O6 39°; C4-C5-C7-F8 166°; C3-C4-C11-C12 -8° | 0.000 |
| 2 | C1-C2-C3-C4 -179°; C3-C4-C5-O6 -32°; C4-C5-C7-F8 -156°; C3-C4-C11-C12 45° | 0.042 |
| 3 | C1-C2-C3-C4 180°; C3-C4-C5-O6 35°; C4-C5-C7-F8 168°; C3-C4-C11-C12 -10° | 0.066 |
| 4 | C1-C2-C3-C4 -179°; C3-C4-C5-O6 24°; C4-C5-C7-F8 -80°; C3-C4-C11-C12 -25° | 0.096 |
| 5 | C1-C2-C3-C4 178°; C3-C4-C5-O6 59°; C4-C5-C7-F8 -86°; C3-C4-C11-C12 112° | 0.138 |

Cc1nnc(F)c(OC/C=N/O)n1

| conformer | shape | ΔE (eV) |
| --- | --- | --- |
| 1 | C5-C7-O8-C9 -178°; C7-O8-C9-C10 -79°; O8-C9-C10-N11 -115°; C10-N11-O12-H20 -179° | 0.000 |
| 2 | C5-C7-O8-C9 179°; C7-O8-C9-C10 -177°; O8-C9-C10-N11 -121°; C10-N11-O12-H20 -179° | 0.004 |
| 3 | C5-C7-O8-C9 -179°; C7-O8-C9-C10 179°; O8-C9-C10-N11 -122°; C10-N11-O12-H20 -179° | 0.004 |

C=C(CO/C=C/[C@H]1CO1)NC(C)=O

| conformer | shape | ΔE (eV) |
| --- | --- | --- |
| 1 | C1-C2-C3-O4 -144°; C2-C3-O4-C5 75°; C3-O4-C5-C6 -4°; C5-C6-C7-C8 156°; C1-C2-N10-C11 0° | 0.000 |
| 2 | C1-C2-C3-O4 145°; C2-C3-O4-C5 -73°; C3-O4-C5-C6 1°; C5-C6-C7-C8 -75°; C1-C2-N10-C11 -4° | 0.026 |
| 3 | C1-C2-C3-O4 145°; C2-C3-O4-C5 -73°; C3-O4-C5-C6 1°; C5-C6-C7-C8 -75°; C1-C2-N10-C11 -4° | 0.029 |
| 4 | C1-C2-C3-O4 136°; C2-C3-O4-C5 178°; C3-O4-C5-C6 2°; C5-C6-C7-C8 -72°; C1-C2-N10-C11 2° | 0.037 |
| 5 | C1-C2-C3-O4 -137°; C2-C3-O4-C5 -177°; C3-O4-C5-C6 -2°; C5-C6-C7-C8 -73°; C1-C2-N10-C11 -5° | 0.042 |

C=C(CO/C=C\[C@H]1CO1)NC(C)=O

| conformer | shape | ΔE (eV) |
| --- | --- | --- |
| 1 | C1-C2-C3-O4 135°; C2-C3-O4-C5 152°; C3-O4-C5-C6 -142°; C5-C6-C7-C8 -34°; C1-C2-N10-C11 6°; hydrogen bond N10-H···O9 2.07 Å | 0.000 |
| 2 | C1-C2-C3-O4 -136°; C2-C3-O4-C5 -155°; C3-O4-C5-C6 145°; C5-C6-C7-C8 -111°; C1-C2-N10-C11 -6°; hydrogen bond N10-H···O9 2.09 Å | 0.058 |
| 3 | C1-C2-C3-O4 -135°; C2-C3-O4-C5 -171°; C3-O4-C5-C6 -180°; C5-C6-C7-C8 156°; C1-C2-N10-C11 -4° | 0.092 |
| 4 | C1-C2-C3-O4 -6°; C2-C3-O4-C5 -80°; C3-O4-C5-C6 164°; C5-C6-C7-C8 153°; C1-C2-N10-C11 -167° | 0.128 |
| 5 | C1-C2-C3-O4 -136°; C2-C3-O4-C5 -176°; C3-O4-C5-C6 -173°; C5-C6-C7-C8 81°; C1-C2-N10-C11 -4° | 0.188 |

CC(=O)c1ccc(-c2ccc(C(F)(F)F)cc2)s1

| conformer | shape | ΔE (eV) |
| --- | --- | --- |
| 1 | C1-C2-C4-C5 0°; C6-C7-C8-C9 152°; C10-C11-C12-F13 -94° | 0.000 |
| 2 | C1-C2-C4-C5 0°; C6-C7-C8-C9 154°; C10-C11-C12-F13 -169° | 0.001 |
| 3 | C1-C2-C4-C5 -179°; C6-C7-C8-C9 -153°; C10-C11-C12-F13 -140° | 0.036 |
| 4 | C1-C2-C4-C5 -176°; C6-C7-C8-C9 30°; C10-C11-C12-F13 -179° | 0.038 |